Tautomers (computed, isolated molecules, 298.15 K, from a machine-learned potential, ±0.6 kcal/mol):

tautomer A: tautomer B, ΔH (A to B) (kcal/mol), ΔG (A to B) (kcal/mol)
- CC(=O)CC1=NC=CC(=C2C=CC(=N)C=C2)N1: CC(=O)Cc1nccc(-c2ccc(N)cc2)n1, -28.0, -28.2
- CC(=O)Cc1nccc(C2=CCC(=N)C=C2)n1: CC(=O)Cc1nccc(-c2ccc(N)cc2)n1, -28.0, -27.7
- CC(=O)C=C1N=CCC(=C2C=CC(=N)C=C2)N1: CC(=O)Cc1nccc(-c2ccc(N)cc2)n1, -35.2, -35.2
- C=C(O)C=C1NC=CC(=C2C=CC(=N)C=C2)N1: CC(=O)Cc1nccc(-c2ccc(N)cc2)n1, -47.7, -47.8
- CC(O)=Cc1ncccn1: CC(=O)Cc1ncccn1, 2.5, 1.0
- C=C(O)Cc1ncccn1: CC(=O)Cc1ncccn1, -9.2, -10.5
- C=C(O)C=C1N=CC=CN1: CC(=O)Cc1ncccn1, -26.3, -27.3
- CC(=O)C=C1N=CC=CN1: CC(=O)Cc1ncccn1, -3.6, -4.5
- C=C(O)N=c1ccnc(-c2ccccc2)[nH]1: CC(=O)Nc1ccnc(-c2ccccc2)n1, -33.6, -34.3
- C=C(O)N=c1cc[nH]c(-c2ccccc2)n1: CC(=O)Nc1ccnc(-c2ccccc2)n1, -36.1, -37.0
- CC(=O)N=c1cc[nH]c(-c2ccccc2)n1: CC(=O)Nc1ccnc(-c2ccccc2)n1, -21.8, -21.5
- C=C(O)Nc1ccnc(-c2ccccc2)n1: CC(=O)Nc1ccnc(-c2ccccc2)n1, -20.8, -21.8
- CC(=O)N=c1ccnc(C#N)[nH]1: CC(=O)Nc1ccnc(C#N)n1, -11.5, -12.0
- CC(O)=Nc1ccnc(C#N)n1: CC(=O)Nc1ccnc(C#N)n1, -7.5, -8.2
- CC(=O)N=c1cc[nH]c(C#N)n1: CC(=O)Nc1ccnc(C#N)n1, -24.5, -24.0
- C=C(O)N=c1cc[nH]c(C#N)n1: CC(=O)Nc1ccnc(C#N)n1, -38.8, -39.5